## Conformers, computed (gas phase, atoms numbered as in the SMILES, hydrogens last, ±0.1 kcal/mol)

### CC(=O)[C@H](Oc1nc(Br)c(Cl)o1)SCOC#N

conformer: shape, ΔE (kcal/mol)
- 1: C1-C2-C4-O5 -157°; C2-C4-O5-C6 66°; C4-O5-C6-N7 7°; C2-C4-S13-C14 49°; C4-S13-C14-O15 -88°, 0.00
- 2: C1-C2-C4-O5 27°; C2-C4-O5-C6 162°; C4-O5-C6-N7 -12°; C2-C4-S13-C14 -92°; C4-S13-C14-O15 -69°, 0.50
- 3: C1-C2-C4-O5 -151°; C2-C4-O5-C6 64°; C4-O5-C6-N7 5°; C2-C4-S13-C14 63°; C4-S13-C14-O15 88°, 1.21
- 4: C1-C2-C4-O5 -40°; C2-C4-O5-C6 142°; C4-O5-C6-N7 -6°; C2-C4-S13-C14 -171°; C4-S13-C14-O15 -80°, 1.22
- 5: C1-C2-C4-O5 21°; C2-C4-O5-C6 75°; C4-O5-C6-N7 -2°; C2-C4-S13-C14 -73°; C4-S13-C14-O15 -73°, 2.99

### C=CO[C@H](S)/C=C\Br

- 1: C1-C2-O3-C4 -2°; C2-O3-C4-S5 -80°; O3-C4-S5-H13 62°; O3-C4-C6-C7 -145°, 0.00
- 2: C1-C2-O3-C4 -2°; C2-O3-C4-S5 -164°; O3-C4-S5-H13 63°; O3-C4-C6-C7 -140°, 0.48
- 3: C1-C2-O3-C4 -174°; C2-O3-C4-S5 -69°; O3-C4-S5-H13 -65°; O3-C4-C6-C7 -143°, 0.75
- 4: C1-C2-O3-C4 5°; C2-O3-C4-S5 -79°; O3-C4-S5-H13 -174°; O3-C4-C6-C7 -150°, 0.77
- 5: C1-C2-O3-C4 159°; C2-O3-C4-S5 -77°; O3-C4-S5-H13 66°; O3-C4-C6-C7 -145°, 1.42

15
C=CO[C@H](S)/C=C\Br conformer 1, 0.00 kcal/mol
C 1.5476 -1.6415 -0.9498
C 1.1822 -1.6162 0.3321
O 0.3836 -0.7175 0.9637
C -0.1113 0.3547 0.1906
S 1.1081 1.6988 -0.0245
C -1.2635 0.9291 0.9417
C -2.3623 1.4408 0.3987
Br -2.6633 1.5353 -1.4552
H 2.1790 -2.4507 -1.2793
H 1.2413 -0.9112 -1.6822
H 1.5107 -2.3692 1.0328
H -0.4257 -0.0018 -0.7890
H 2.0149 0.9654 -0.6809
H -1.1720 0.9302 2.0204
H -3.1695 1.8537 0.9809

15
C=CO[C@H](S)/C=C\Br conformer 2, 0.48 kcal/mol
C 1.3239 -1.4424 -0.6390
C 1.4084 -0.2666 -1.2608
O 0.5609 0.7973 -1.1740
C -0.5835 0.6171 -0.3551
S -1.7779 1.9144 -0.7565
C -0.2337 0.7647 1.0915
C -0.6942 0.0232 2.0923
Br -1.8909 -1.4108 1.8641
H 0.5466 -1.7021 0.0621
H 2.0844 -2.1780 -0.8469
H 2.2118 -0.0346 -1.9443
H -1.0319 -0.3550 -0.5578
H -1.9627 1.5237 -2.0234
H 0.4546 1.5681 1.3267
H -0.4159 0.1809 3.1212

15
C=CO[C@H](S)/C=C\Br conformer 3, 0.75 kcal/mol
C -1.5148 -2.6318 -0.5559
C -1.2899 -1.3253 -0.4791
O -0.0434 -0.8348 -0.2091
C 0.0286 0.5615 -0.0215
S -0.2739 1.5104 -1.5532
C 1.3801 0.8387 0.5377
C 1.6760 1.7574 1.4495
Br 0.4052 2.9208 2.2045
H -0.7217 -3.3482 -0.4071
H -2.5095 -2.9828 -0.7749
H -2.0624 -0.5835 -0.6369
H -0.7525 0.9036 0.6602
H 0.8216 1.0700 -2.1839
H 2.1820 0.2215 0.1512
H 2.6745 1.9227 1.8184

15
C=CO[C@H](S)/C=C\Br conformer 4, 0.77 kcal/mol
C -1.4949 -1.8591 -1.0098
C -1.5810 -0.5829 -1.3761
O -0.9388 0.4915 -0.8322
C 0.0086 0.2392 0.1738
S -0.8795 -0.0525 1.7650
C 0.8672 1.4496 0.2747
C 2.1449 1.4626 0.6357
Br 3.0974 -0.0912 1.1164
H -2.0661 -2.5839 -1.5668
H -0.9088 -2.2029 -0.1729
H -2.2050 -0.2540 -2.1933
H 0.5954 -0.6471 -0.0672
H 0.2445 -0.1222 2.4892
H 0.3831 2.3913 0.0493
H 2.7329 2.3616 0.7142